Electron affinities of radicals, computed (isolated molecules, 298.15 K, from a machine-learned potential, ±0.02 eV)

radical: anion; electron affinity (eV)
[CH2]C(=O)NN1CCCO1: [CH2-]C(=O)NN1CCCO1; 1.689
O=C(O)[CH]S: O=C(O)[CH-]S; 1.762
CO[CH]C(=O)C=CCS: CO[CH-]C(=O)C=CCS; 1.852
C=CC(=O)O[CH]S(C)=O: C=CC(=O)O[CH-]S(C)=O; 2.006
[CH2]S(=O)COC(=O)C=C: C=CC(=O)OCS([CH2-])=O; 2.051
CC(=O)[N]N1CCCO1: CC(=O)[N-]N1CCCO1; 2.070
NC(=O)[N]c1ccco1: NC(=O)[N-]c1ccco1; 2.218
[O]C(O)([SiH3])CS: [O-]C(O)([SiH3])CS; 2.579
COCC(=O)C=CC[S]: COCC(=O)C=CC[S-]; 2.617
CN(C[S])C(=O)CBr: CN(C[S-])C(=O)CBr; 2.822
OC(O)([SiH3])C[S]: OC(O)([SiH3])C[S-]; 2.923
[NH]C(=O)Nc1ccco1: [NH-]C(=O)Nc1ccco1; 2.936
O=C(O)C[S]: O=C(O)C[S-]; 3.025
[O]C(=O)CS: O=C([O-])CS; 3.834